Calculated electron affinities of radicals (isolated molecules, 298.15 K, ±2 kJ/mol):

| radical | anion | electron affinity (kJ/mol) |
| --- | --- | --- |
| COC(=O)[C]1CCC(=O)C(Cl)C1 | COC(=O)[C-]1CCC(=O)C(Cl)C1 | 195 |
| COC(=O)C1CCC(=O)[C](Cl)C1 | COC(=O)C1CCC(=O)[C-](Cl)C1 | 198 |
| COC(=O)C1C[CH]C(=O)C(Cl)C1 | COC(=O)C1C[CH-]C(=O)C(Cl)C1 | 215 |
| CC(N)(O)[CH]C(=O)O | CC(N)(O)[CH-]C(=O)O | 218 |
| CC(N)(O)CC([O])=O | CC(N)(O)CC(=O)[O-] | 385 |
| [O]P(=O)(O)OC=C[N+](=O)[O-] | O=[N+]([O-])C=COP(=O)([O-])O | 518 |